# Conformers, computed (isolated molecules, atoms numbered as in the SMILES, hydrogens last, ±0.1 kcal/mol)

## N#CCNC(=O)c1cccc(O)c1

conformer: shape | energy above the lowest (kcal/mol)
1: C2-C3-N4-C5 85°; C3-N4-C5-O6 7°; N4-C5-C7-C8 -21°; C10-C11-O12-H20 -180° | 0.00
2: C2-C3-N4-C5 137°; C3-N4-C5-O6 -1°; N4-C5-C7-C8 23°; C10-C11-O12-H20 179° | 0.15
3: C2-C3-N4-C5 89°; C3-N4-C5-O6 7°; N4-C5-C7-C8 156°; C10-C11-O12-H20 0° | 0.63
4: C2-C3-N4-C5 174°; C3-N4-C5-O6 -6°; N4-C5-C7-C8 -157°; C10-C11-O12-H20 0° | 0.80
5: C2-C3-N4-C5 -175°; C3-N4-C5-O6 5°; N4-C5-C7-C8 -22°; C10-C11-O12-H20 0° | 0.82

## COc1ccc(/C=C/C=C\CC#N)cc1

1: C1-O2-C3-C4 0°; C5-C6-C7-C8 179°; C7-C8-C9-C10 179°; C9-C10-C11-C12 124° | 0.00
2: C1-O2-C3-C4 0°; C5-C6-C7-C8 -4°; C7-C8-C9-C10 179°; C9-C10-C11-C12 121° | 0.20

## C[S@@](=O)[C@H](Br)CCCO

1: C1-S2-C4-Br5 67°; S2-C4-C6-C7 -124°; C4-C6-C7-C8 78°; C6-C7-C8-O9 -61°; C7-C8-O9-H20 86°; hydrogen bond O9-H···O3 1.92 Å | 0.00
2: C1-S2-C4-Br5 -56°; S2-C4-C6-C7 94°; C4-C6-C7-C8 -60°; C6-C7-C8-O9 -54°; C7-C8-O9-H20 108°; hydrogen bond O9-H···O3 1.96 Å | 1.91
3: C1-S2-C4-Br5 72°; S2-C4-C6-C7 -148°; C4-C6-C7-C8 -62°; C6-C7-C8-O9 -58°; C7-C8-O9-H20 84° | 2.41
4: C1-S2-C4-Br5 72°; S2-C4-C6-C7 -162°; C4-C6-C7-C8 -180°; C6-C7-C8-O9 -179°; C7-C8-O9-H20 -63° | 2.67

## Nc1ccc(CCCCl)cc1

1: H12-N1-C2-C3 -156°; C4-C5-C6-C7 -77°; C5-C6-C7-C8 -59°; C6-C7-C8-Cl9 -64° | 0.00
2: H12-N1-C2-C3 27°; C4-C5-C6-C7 108°; C5-C6-C7-C8 -61°; C6-C7-C8-Cl9 -179° | 1.05
3: H12-N1-C2-C3 155°; C4-C5-C6-C7 85°; C5-C6-C7-C8 178°; C6-C7-C8-Cl9 64° | 1.05
4: H12-N1-C2-C3 -28°; C4-C5-C6-C7 89°; C5-C6-C7-C8 180°; C6-C7-C8-Cl9 -180° | 1.37
5: H12-N1-C2-C3 -156°; C4-C5-C6-C7 67°; C5-C6-C7-C8 72°; C6-C7-C8-Cl9 -76° | 3.56